Computed proton affinities (isolated molecules, 298.15 K, from a machine-learned potential, ±1.9 kJ/mol)

**CC(OO)[Si](C)(C)C**

ion formed,atom,proton affinity (kJ/mol)
CC([OH+]O)[Si](C)(C)C,O,792.7

**CC(OO)c1cccs1**

ion formed,atom,proton affinity (kJ/mol)
CC(O[OH2+])c1cccs1,O,758.2

**COC(=O)CCOO**

ion formed,atom,proton affinity (kJ/mol)
COC(=[OH+])CCOO,O,862.0
C[OH+]C(=O)CCOO,O,793.7

**COCCCOO**

ion formed,atom,proton affinity (kJ/mol)
C[OH+]CCCOO,O,861.1

**CSC(C)OO**

ion formed,atom,proton affinity (kJ/mol)
C[SH+]C(C)OO,S,837.1

**O=C(O)CCCOO**

ion formed,atom,proton affinity (kJ/mol)
OOCCCC(O)=[OH+],O,861.0
O=C([OH2+])CCCOO,O,787.6

**O=CCCOO**

ion formed,atom,proton affinity (kJ/mol)
OOCCC=[OH+],O,826.6

**OCCCCOO**

ion formed,atom,proton affinity (kJ/mol)
OOCCCC[OH2+],O,855.4